Calculated positions (bohr) and forces (hartree/bohr, ±0.00018), distorted molecules. Atoms in the order of the SMILES, hydrogens last

**C=C[C@@H](N/C=C/Oc1ccccc1)c1cccs1**

Energy above the relaxed shape: 0.2048 hartree

33
positions, forces
C 2.732 -2.281 -8.560 -0.0393 0.0148 0.0669
C 2.304 -0.184 -7.141 0.0225 -0.0120 -0.0862
C 0.795 -0.005 -4.865 -0.0338 -0.0401 0.0413
N -0.714 -2.345 -4.068 0.0086 -0.0304 -0.1255
C -2.404 -2.316 -2.013 0.0150 -0.0933 -0.1277
C -2.544 -0.371 -0.760 -0.0812 0.1306 0.1359
O -4.812 -0.506 1.221 0.0773 0.0014 -0.0163
C -3.867 -0.271 3.720 0.0652 0.0230 -0.0984
C -5.651 0.185 5.371 -0.0260 -0.0039 0.0334
C -4.935 0.633 7.743 -0.0045 0.0387 0.1260
C -2.381 1.092 8.527 -0.0814 -0.0145 0.0379
C -0.703 0.894 6.621 0.0799 0.0091 0.0859
C -1.230 0.240 4.310 -0.0165 -0.0449 -0.1131
C 2.404 0.371 -2.702 0.0763 0.0340 0.0444
C 3.438 2.670 -1.796 -0.0809 0.0115 -0.0572
C 5.183 2.230 -0.073 0.0748 0.0382 0.1279
C 5.675 -0.221 0.756 0.0243 0.0670 -0.0035
S 4.232 -1.960 -1.243 -0.0540 -0.0760 -0.0445
H 1.996 -4.075 -8.088 -0.0098 -0.0173 0.0205
H 3.540 -2.512 -10.258 0.0380 0.0164 -0.0593
H 2.964 1.599 -8.158 -0.0093 -0.0188 0.0291
H -0.345 1.656 -4.989 -0.0170 0.0136 -0.0028
H -1.446 -3.204 -6.064 0.0176 0.0290 0.0859
H -3.688 -3.905 -2.126 0.0035 0.0009 0.0168
H -1.694 1.560 -0.949 -0.0106 -0.0295 0.0071
H -7.566 0.198 4.996 -0.0345 -0.0053 -0.0169
H -6.480 0.937 9.366 0.0333 -0.0096 -0.0412
H -2.058 1.255 10.665 0.0042 0.0029 -0.0420
H 1.235 0.946 7.345 0.0018 0.0065 -0.0164
H 0.435 -0.113 2.880 -0.0417 0.0081 0.0273
H 2.556 4.573 -2.217 0.0170 -0.0260 0.0020
H 6.000 3.643 1.343 -0.0131 -0.0076 -0.0323
H 7.052 -0.484 2.241 -0.0056 -0.0165 -0.0051

**COC(=O)C/C(=N\Cc1ccc(Cl)cc1)OC**

Energy above the relaxed shape: 0.0058 hartree

31
positions, forces
C 2.242 6.914 -3.758 0.0002 -0.0006 -0.0007
O 0.317 5.274 -2.788 0.0000 0.0003 0.0000
C 0.577 2.846 -3.438 0.0009 -0.0006 -0.0006
O 2.276 2.050 -4.729 -0.0007 0.0004 0.0005
C -1.546 1.254 -2.389 -0.0004 0.0004 0.0001
C -2.156 1.809 0.338 0.0020 -0.0009 0.0004
N -0.807 1.371 2.268 -0.0007 0.0006 -0.0006
C 1.666 0.209 1.887 0.0004 -0.0003 0.0001
C 1.489 -2.613 1.512 0.0002 0.0003 -0.0001
C 0.148 -4.099 3.229 -0.0005 0.0004 0.0006
C -0.028 -6.695 2.910 0.0001 -0.0005 -0.0001
C 1.155 -7.815 0.848 0.0003 0.0005 -0.0003
Cl 0.940 -11.056 0.439 0.0000 0.0000 0.0000
C 2.495 -6.379 -0.887 -0.0003 -0.0006 0.0001
C 2.649 -3.776 -0.542 0.0000 0.0002 0.0000
O -4.463 2.847 0.555 -0.0014 0.0003 0.0032
C -5.223 3.459 3.068 -0.0014 -0.0387 0.0246
H 1.766 8.783 -3.076 -0.0002 0.0004 0.0002
H 2.249 6.864 -5.812 0.0000 0.0000 0.0004
H 4.085 6.332 -3.065 0.0000 -0.0001 0.0001
H -1.017 -0.717 -2.619 0.0001 -0.0002 0.0000
H -3.226 1.631 -3.515 0.0000 -0.0001 -0.0002
H 2.696 1.032 0.296 -0.0001 0.0000 -0.0001
H 2.778 0.603 3.575 -0.0002 0.0000 -0.0001
H -0.779 -3.208 4.819 0.0003 -0.0002 -0.0004
H -1.062 -7.851 4.236 0.0000 0.0000 0.0000
H 3.388 -7.283 -2.484 0.0000 0.0001 0.0001
H 3.668 -2.638 -1.905 -0.0001 -0.0001 0.0000
H -7.090 4.285 2.887 0.0001 -0.0017 0.0007
H -5.285 1.600 4.350 0.0013 0.0427 -0.0289
H -3.905 4.796 3.908 0.0001 -0.0020 0.0009

**N#C[C@@](O)([SiH3])Cc1ccc(C(F)(F)F)cc1**

Energy above the relaxed shape: 0.4107 hartree

26
positions, forces
N -5.139 -3.458 -1.857 0.1901 0.0181 -0.0624
C -2.745 -3.226 -2.553 -0.2470 -0.0108 0.0948
C -0.136 -3.131 -2.961 -0.0048 -0.0047 0.1205
O 1.072 -4.704 -0.629 -0.0126 0.0266 -0.0438
Si -0.310 -5.232 -5.374 0.0980 -0.1107 -0.1259
C 0.733 -0.534 -3.163 0.0853 -0.0005 0.0241
C 0.919 0.692 -0.554 -0.1733 0.0507 -0.0622
C -1.552 2.195 -0.104 0.0368 -0.0093 0.0192
C -1.490 3.700 2.367 -0.2714 -0.0488 -0.2930
C 0.170 3.767 3.877 0.2050 -0.1169 0.0046
C -0.281 4.782 6.006 0.0243 0.1413 0.2978
F -1.541 6.830 6.260 -0.1010 0.0288 -0.0406
F 1.901 6.098 6.914 0.0399 -0.0590 0.0049
F -1.326 3.379 8.299 0.0353 0.0076 -0.0686
C 2.235 2.240 3.430 0.0197 -0.0615 -0.0775
C 2.672 0.557 1.238 -0.0060 0.0571 0.0303
H 0.677 -3.802 0.928 -0.0042 0.0008 -0.0119
H 2.922 -5.394 -5.889 -0.0421 0.0030 0.0027
H -0.590 -8.190 -5.256 -0.0118 0.0332 0.0117
H -1.126 -4.397 -7.996 -0.0062 0.0046 0.0209
H 2.729 -0.823 -3.606 0.0049 0.0044 -0.0148
H -0.117 0.406 -4.732 -0.0100 0.0155 -0.0003
H -3.466 2.028 -1.659 0.0661 0.0104 0.0565
H -3.372 4.489 2.491 0.0042 0.0127 0.0161
H 3.885 2.183 4.292 0.0648 0.0133 0.0673
H 4.380 -0.164 0.381 0.0159 -0.0059 0.0294